## Conformers, calculated (gas phase, atoms numbered as in the SMILES, hydrogens last, machine-learned potential, ±0.004 eV)

### COC(=O)OB(O)[C@H]1CCCC[C@H]2CCC[C@H]2[C@H]1C#N

| conformer | shape | relative energy (eV) |
| --- | --- | --- |
| 1 | C1-O2-C3-O4 0°; O2-C3-O5-B6 179°; C3-O5-B6-O7 0°; O5-B6-O7-H24 0°; O5-B6-C8-C9 46°; hydrogen bond O7-H···O4 1.85 Å | 0.000 |
| 2 | C1-O2-C3-O4 0°; O2-C3-O5-B6 -180°; C3-O5-B6-O7 0°; O5-B6-O7-H24 -1°; O5-B6-C8-C9 44°; hydrogen bond O7-H···O4 1.85 Å | 0.050 |
| 3 | C1-O2-C3-O4 0°; O2-C3-O5-B6 -178°; C3-O5-B6-O7 -2°; O5-B6-O7-H24 1°; O5-B6-C8-C9 -114°; hydrogen bond O7-H···O4 1.86 Å | 0.074 |
| 4 | C1-O2-C3-O4 179°; O2-C3-O5-B6 177°; C3-O5-B6-O7 2°; O5-B6-O7-H24 0°; O5-B6-C8-C9 -50°; hydrogen bond O7-H···O4 1.84 Å | 0.117 |
| 5 | C1-O2-C3-O4 -1°; O2-C3-O5-B6 180°; C3-O5-B6-O7 0°; O5-B6-O7-H24 1°; O5-B6-C8-C9 53°; hydrogen bond O7-H···O4 1.86 Å | 0.189 |

### COC(=O)OB(O)[C@H]1CCCC[C@H]2CCC[C@H]2[C@@H]1C#N

| conformer | shape | relative energy (eV) |
| --- | --- | --- |
| 1 | C1-O2-C3-O4 1°; O2-C3-O5-B6 176°; C3-O5-B6-O7 3°; O5-B6-O7-H24 -1°; O5-B6-C8-C9 -87°; hydrogen bond O7-H···O4 1.88 Å | 0.000 |
| 2 | C1-O2-C3-O4 1°; O2-C3-O5-B6 178°; C3-O5-B6-O7 3°; O5-B6-O7-H24 -1°; O5-B6-C8-C9 -103°; hydrogen bond O7-H···O4 1.88 Å | 0.051 |
| 3 | C1-O2-C3-O4 0°; O2-C3-O5-B6 155°; C3-O5-B6-O7 170°; O5-B6-O7-H24 1°; O5-B6-C8-C9 99° | 0.185 |
| 4 | C1-O2-C3-O4 -1°; O2-C3-O5-B6 5°; C3-O5-B6-O7 5°; O5-B6-O7-H24 -4°; O5-B6-C8-C9 -81° | 0.194 |
| 5 | C1-O2-C3-O4 0°; O2-C3-O5-B6 160°; C3-O5-B6-O7 174°; O5-B6-O7-H24 1°; O5-B6-C8-C9 91° | 0.213 |